**Interaction energies, computed (isolated molecules, molecules kept rigid in the shapes that they have in contact, zero with the same shapes far apart, ±0.1 kcal/mol)**

**CN(CCl)N=O and CO (methanol), C···O**

| distance (Å) | interaction energy (kcal/mol) |
| --- | --- |
| 2.77 | -2.8 |
| 2.97 | -4.7 |
| 3.17 | -5.1 |
| 3.37 | -4.8 |
| 3.57 | -4.3 |
| 3.87 | -3.5 |
| 4.17 | -2.8 |
| 4.67 | -1.9 |
| 5.17 | -1.3 |
| 6.17 | -0.7 |
| 7.17 | -0.4 |
| 9.17 | -0.2 |

**[Cl-] (chloride) and CC=O (acetaldehyde), Cl···C**

| distance (Å) | interaction energy (kcal/mol) |
| --- | --- |
| 3.00 | -10.4 |
| 3.20 | -12.6 |
| 3.40 | -13.2 |
| 3.60 | -12.8 |
| 3.80 | -12.0 |
| 4.10 | -10.6 |
| 4.40 | -9.2 |
| 4.90 | -7.2 |
| 5.40 | -5.7 |
| 6.40 | -3.8 |
| 7.40 | -2.6 |
| 9.40 | -1.5 |